## Proton affinities, computed (isolated molecules, 298.15 K, ±0.02 eV)

### O=Cc1cc(S)cc(Br)c1

| ion formed | atom | proton affinity (eV) |
| --- | --- | --- |
| [OH+]=Cc1cc(S)cc(Br)c1 | O | 8.381 |
| O=Cc1cc([SH2+])cc(Br)c1 | S | 7.853 |

### C[Si](C)(C)C=CC=NS(C)(=O)=O

| ion formed | atom | proton affinity (eV) |
| --- | --- | --- |
| C[Si](C)(C)C=CC=[NH+]S(C)(=O)=O | N | 9.207 |
| C[Si](C)(C)C=CC=NS(C)(=O)=[OH+] | O | 8.704 |

### CC(C)(C)c1ncc(C#N)cn1

| ion formed | atom | proton affinity (eV) |
| --- | --- | --- |
| CC(C)(C)c1ncc(C#N)c[nH+]1 | N | 9.104 |
| CC(C)(C)c1ncc(C#[NH+])cn1 | N | 8.159 |

### CC(=O)Nc1nc(N)c[nH]1

| ion formed | atom | proton affinity (eV) |
| --- | --- | --- |
| CC(=O)Nc1[nH]cc(N)[nH+]1 | N | 9.909 |
| CC(=[OH+])Nc1nc(N)c[nH]1 | O | 9.456 |
| CC(=O)Nc1nc([NH3+])c[nH]1 | N | 9.382 |

### OCCOc1ccccc1

| ion formed | atom | proton affinity (eV) |
| --- | --- | --- |
| OCC[OH+]c1ccccc1 | O | 8.534 |
| [OH2+]CCOc1ccccc1 | O | 8.314 |

### OCc1ncns1

| ion formed | atom | proton affinity (eV) |
| --- | --- | --- |
| OCc1[nH+]cns1 | N | 9.170 |
| OCc1nc[nH+]s1 | N | 9.014 |

### CN(C)C1CCC(C(C)(C)C)C1

| ion formed | atom | proton affinity (eV) |
| --- | --- | --- |
| C[NH+](C)C1CCC(C(C)(C)C)C1 | N | 10.142 |

### C#Cc1ncccc1C#N

| ion formed | atom | proton affinity (eV) |
| --- | --- | --- |
| C#Cc1[nH+]cccc1C#N | N | 9.166 |
| C#Cc1ncccc1C#[NH+] | N | 8.278 |

### CC(CN)N=O

| ion formed | atom | proton affinity (eV) |
| --- | --- | --- |
| CC(C[NH3+])N=O | N | 9.331 |

### COC(=O)C1CC(S)C(=O)O1

| ion formed | atom | proton affinity (eV) |
| --- | --- | --- |
| COC(=O)C1CC(S)C(=[OH+])O1 | O | 8.690 |
| COC(=[OH+])C1CC(S)C(=O)O1 | O | 8.607 |
| COC(=O)C1CC([SH2+])C(=O)O1 | S | 8.091 |
| COC(=O)C1CC(S)C(=O)[OH+]1 | O | 8.088 |
| C[OH+]C(=O)C1CC(S)C(=O)O1 | O | 7.828 |

### COCC(=O)Nc1cccc([N+](=O)[O-])c1

| ion formed | atom | proton affinity (eV) |
| --- | --- | --- |
| COCC(=[OH+])Nc1cccc([N+](=O)[O-])c1 | O | 8.914 |

### CC(C)(C)CNc1cccc(CN)c1

| ion formed | atom | proton affinity (eV) |
| --- | --- | --- |
| CC(C)(C)C[NH2+]c1cccc(CN)c1 | N | 9.894 |
| CC(C)(C)CNc1cccc(C[NH3+])c1 | N | 9.808 |